Conformers of Nc1ccc([C@H]2CC[C@@H]2Cc2ccccc2)cc1 (calculated, isolated molecules, atoms numbered as in the SMILES, hydrogens last, machine-learned potential, ±0.004 eV):

conformer: shape | energy above the lowest (eV)
- 1: H19-N1-C2-C3 -155°; C4-C5-C6-C7 138°; C8-C9-C10-C11 -161°; C9-C10-C11-C12 -63° | 0.000
- 2: H19-N1-C2-C3 27°; C4-C5-C6-C7 133°; C8-C9-C10-C11 -164°; C9-C10-C11-C12 107° | 0.006
- 3: H19-N1-C2-C3 -156°; C4-C5-C6-C7 -54°; C8-C9-C10-C11 -58°; C9-C10-C11-C12 88° | 0.020
- 4: H19-N1-C2-C3 -156°; C4-C5-C6-C7 131°; C8-C9-C10-C11 70°; C9-C10-C11-C12 84° | 0.023
- 5: H19-N1-C2-C3 157°; C4-C5-C6-C7 132°; C8-C9-C10-C11 71°; C9-C10-C11-C12 -93° | 0.023